Computed acidities (gas phase, 298.15 K, ±2 kJ/mol):

CCCC(=O)OP(=O)(O)O:

| ion formed | atom | deprotonation enthalpy (kJ/mol) |
| --- | --- | --- |
| CCCC(=O)OP(=O)([O-])O | O | 1342.6 |

CC(=O)NC1CC(F)OC1=O:

| ion formed | atom | deprotonation enthalpy (kJ/mol) |
| --- | --- | --- |
| CC(=O)[N-]C1CC(F)OC1=O | N | 1446.9 |
| CC(=O)N[C-]1CC(F)OC1=O | C | 1462.7 |
| [CH2-]C(=O)NC1CC(F)OC1=O | C | 1523.5 |

CNCC(N)=O:

| ion formed | atom | deprotonation enthalpy (kJ/mol) |
| --- | --- | --- |
| CNCC([NH-])=O | N | 1500.3 |
| CN[CH-]C(N)=O | C | 1571.9 |
| C[N-]CC(N)=O | N | 1581.0 |

CC1CCC(=O)C(c2ccccc2)C1:

| ion formed | atom | deprotonation enthalpy (kJ/mol) |
| --- | --- | --- |
| CC1CCC(=O)[C-](c2ccccc2)C1 | C | 1467.4 |
| CC1C[CH-]C(=O)C(c2ccccc2)C1 | C | 1517.1 |

C#CC1CC(S)CCC1C=C:

| ion formed | atom | deprotonation enthalpy (kJ/mol) |
| --- | --- | --- |
| C#CC1CC([S-])CCC1C=C | S | 1451.8 |
| [C-]#CC1CC(S)CCC1C=C | C | 1554.9 |

O=C(c1ncccn1)C1CCCCN1:

| ion formed | atom | deprotonation enthalpy (kJ/mol) |
| --- | --- | --- |
| O=C(c1ncccn1)[C-]1CCCCN1 | C | 1492.1 |
| O=C(c1ncccn1)C1CCCC[N-]1 | N | 1554.3 |

NC(=O)C1CCCOC1:

| ion formed | atom | deprotonation enthalpy (kJ/mol) |
| --- | --- | --- |
| [NH-]C(=O)C1CCCOC1 | N | 1496.8 |
| NC(=O)[C-]1CCCOC1 | C | 1559.2 |

C#CCPCC(=C)C:

| ion formed | atom | deprotonation enthalpy (kJ/mol) |
| --- | --- | --- |
| [C-]#CCPCC(=C)C | C | 1564.2 |

COCCC=NO:

| ion formed | atom | deprotonation enthalpy (kJ/mol) |
| --- | --- | --- |
| COCCC=N[O-] | O | 1511.3 |

O=C(O)c1ccc2ccc(Cl)cc2n1:

| ion formed | atom | deprotonation enthalpy (kJ/mol) |
| --- | --- | --- |
| O=C([O-])c1ccc2ccc(Cl)cc2n1 | O | 1420.5 |